One bond to hydrogen stretched or pressed: calculated positions (Å) and forces (meV/Å, ±9); atoms in the order of the SMILES, hydrogens last

molecule                       bond    relaxed length (Å)  length (Å)  force on H, away from its neighbour (meV/Å)  energy above the relaxed shape (meV)
C=C(C)C[C@@H](OC(C)=O)C(=O)OC  C8–H23  1.084               0.997       3821                                         152

C=C(C)C[C@@H](OC(C)=O)C(=O)OC:

atom  x (Å)   y (Å)   z (Å)   Fx (meV/Å)  Fy (meV/Å)  Fz (meV/Å)
C1    -3.169  -0.359  -0.610  31          34          -19
C2    -2.158  0.507   -0.707  -4          -30         6
C3    -1.950  1.367   -1.916  -23         6           -28
C4    -1.168  0.658   0.422   -9          7           9
C5    0.036   -0.267  0.289   6           17          -25
O6    0.748   0.105   -0.886  -2          -20         30
C7    1.781   -0.711  -1.196  -50         49          21
C8    2.521   -0.205  -2.394  -2533       2392        962
O9    2.044   -1.702  -0.566  -1          32          -40
C10   0.941   -0.119  1.499   -3          -18         27
O11   1.908   0.590   1.557   6           10          -9
O12   0.472   -0.851  2.515   -7          4           -12
C13   1.240   -0.749  3.721   -6          26          21
H14   -3.313  -0.957  0.279   -4          -14         22
H15   -3.873  -0.491  -1.419  -7          0           -5
H16   -2.007  2.422   -1.643  0           4           2
H17   -2.704  1.167   -2.676  9           1           14
H18   -0.962  1.203   -2.344  6           -4          3
H19   -0.803  1.686   0.479   -2          3           1
H20   -1.650  0.420   1.371   0           -3          0
H21   -0.284  -1.305  0.216   -6          -16         2
H22   2.990   0.744   -2.143  -48         36          17
H23   3.215   -0.870  -2.660  2666        -2541       -1019
H24   1.828   -0.031  -3.215  -31         46          37
H25   1.264   0.283   4.065   5           -26         -9
H26   2.255   -1.092  3.544   5           4           0
H27   0.738   -1.384  4.441   1           0           -5